Bonds broken and formed, computed (gas phase, 298.15 K, bond dissociation enthalpies in kJ/mol, ±2 kJ/mol):

COC(=O)COC(=O)NCC(=O)O + methane, C -> CC(=O)NCC(=O)O + COC(=O)CO
Broken: C-O in COC(=O)COC(=O)NCC(=O)O 425, C-H in methane, C 438
Formed: C-C in CC(=O)NCC(=O)O 374, O-H in COC(=O)CO 460
ΔH = 863 - 834 = 29 kJ/mol